## Electron affinities of radicals (computed, gas phase, 298.15 K, from a machine-learned potential, ±2 kJ/mol)

radical,anion,electron affinity (kJ/mol)
[CH2]C(=O)ONCc1ccc(C)cc1,[CH2-]C(=O)ONCc1ccc(C)cc1,203
CC(=O)O[N]Cc1ccc(C)cc1,CC(=O)O[N-]Cc1ccc(C)cc1,141
[O]N=CCCCl,[O-]N=CCCCl,180
[CH2]S(=O)(=O)c1cccc2cc(O)[nH]c12,[CH2-]S(=O)(=O)c1cccc2cc(O)[nH]c12,237
CS(=O)(=O)c1cccc2cc([O])[nH]c12,CS(=O)(=O)c1cccc2cc([O-])[nH]c12,250
CS(=O)(=O)c1cccc2c1[N]C(O)=C2,CS(=O)(=O)c1cccc2cc(O)[n-]c12,293
CC(C)(C)c1ccc2cccc([O])c2c1,CC(C)(C)c1ccc2cccc([O-])c2c1,220
CC(C)[C](O)C(=O)OCN,CC(C)[C-](O)C(=O)OCN,128
CC(C)C([O])C(=O)OCN,CC(C)C([O-])C(=O)OCN,236
[CH2]C(=O)CN(C)C(=O)CC1CC1,[CH2-]C(=O)CN(C)C(=O)CC1CC1,227
CC(=O)[CH]N(C)C(=O)CC1CC1,CC(=O)[CH-]N(C)C(=O)CC1CC1,200
CC(=O)CN(C)C(=O)[CH]C1CC1,CC(=O)CN(C)C(=O)[CH-]C1CC1,169
NC[C](N)C(=O)NCC1CC1,NC[C-](N)C(=O)NCC1CC1,90
NCC(N)C(=O)[N]CC1CC1,NCC(N)C(=O)[N-]CC1CC1,292